Calculated geometry and vibrations (isolated molecules, Å, at the energy minimum)

CC(=O)N[C@@H]1CS[C@@H]2CNC[C@@](S)(C(=O)N[C@@H]3CNC[C@H](C)C3)[C@H]12, C16H28N4O2S2:

Vibrational wavenumbers, cm⁻¹: 20, 31, 44, 49, 59, 78, 97, 108, 115, 120, 146, 161, 183, 189, 209, 217, 228, 229, 253, 277, 291, 304, 321, 334, 369, 374, 388, 425, 431, 432, 441, 444, 452, 477, 495, 505, 529, 551, 564, 592, 618, 659, 686, 721, 724, 738, 768, 773, 791, 844, 868, 870, 881, 893, 896, 932, 946, 952, 969, 972, 984, 991, 998, 999, 1014, 1025, 1033, 1048, 1061, 1075, 1087, 1113, 1125, 1130, 1144, 1157, 1165, 1177, 1182, 1196, 1197, 1204, 1223, 1242, 1246, 1272, 1280, 1294, 1297, 1306, 1312, 1317, 1323, 1333, 1336, 1355, 1370, 1375, 1378, 1382, 1392, 1403, 1410, 1412, 1416, 1418, 1474, 1480, 1484, 1490, 1495, 1495, 1496, 1498, 1504, 1506, 1508, 1509, 1555, 1560, 1718, 1735, 2576, 2983, 2987, 2988, 3018, 3024, 3028, 3036, 3053, 3055, 3064, 3075, 3078, 3083, 3090, 3102, 3108, 3108, 3108, 3109, 3129, 3136, 3139, 3147, 3503, 3549, 3602, 3623
Zero-point energy: 280.5 kcal/mol
Entropy at 298.15 K (vibrations below 60 cm^-1 counted as 60): 683.7 J/(mol K)
Rotational constants (GHz): 0.410, 0.111, 0.102

52
CC(=O)N[C@@H]1CS[C@@H]2CNC[C@@](S)(C(=O)N[C@@H]3CNC[C@H](C)C3)[C@H]12
H 2.761 -0.554 -1.162
H -2.767 -1.250 -4.702
H 5.070 0.917 3.216
C 3.136 0.261 3.784
O 2.557 1.283 4.133
H 3.032 -1.806 0.942
H -3.255 2.433 -0.578
S 1.151 -3.459 2.318
N 1.984 -0.680 -0.529
H 1.147 1.771 2.880
H -4.266 -0.106 -3.022
H 1.836 1.385 -0.303
H 2.615 0.596 1.070
H -4.768 1.094 -4.207
H -0.669 -1.081 2.053
H -0.350 -2.472 3.947
H -3.283 -0.091 -5.930
H -3.368 0.693 -0.838
N -4.151 1.856 -2.372
H 2.347 -2.728 -0.396
C 0.473 0.377 1.036
C -1.591 0.571 -2.972
H -0.580 0.599 -3.384
C 4.638 0.150 3.856
C 1.822 0.492 0.318
H 1.291 -2.679 4.595
N -0.738 1.427 -0.808
S 0.111 1.876 2.022
C 2.169 -1.884 0.270
H -1.565 -0.313 -5.587
C 1.046 -0.972 3.256
C -2.628 0.808 -4.067
H -1.740 -0.420 -2.538
C -0.657 0.327 -0.026
H -1.508 2.596 -2.295
H -2.427 1.781 -4.533
C 0.711 -2.384 3.724
C 0.393 -0.915 1.865
C -1.725 1.613 -1.867
H 5.012 -0.825 3.552
O -1.398 -0.635 -0.137
C -2.557 -0.271 -5.136
H -0.189 2.222 -0.532
H 0.110 -2.448 0.387
C -4.021 0.874 -3.443
C -3.159 1.645 -1.326
H 4.951 0.357 4.877
H 3.031 -1.639 3.065
C 0.894 -2.141 1.073
H 0.624 -0.218 3.918
H -4.047 2.787 -2.757
N 2.492 -0.818 3.289

CC(=O)N[C@@H]1CS[C@@H]2CNC[C@@](S)(C(=O)N[C@H]3CNC[C@@H](C)C3)[C@@H]12, C16H28N4O2S2:

Vibrational wavenumbers, cm⁻¹: 25, 42, 65, 68, 78, 84, 90, 97, 113, 123, 142, 158, 172, 184, 197, 221, 233, 244, 249, 278, 280, 298, 322, 335, 349, 354, 362, 372, 403, 408, 426, 460, 483, 488, 508, 520, 529, 581, 590, 597, 629, 660, 677, 749, 756, 772, 778, 807, 821, 825, 835, 865, 890, 897, 909, 916, 925, 942, 943, 957, 989, 994, 1002, 1010, 1022, 1032, 1040, 1056, 1061, 1076, 1092, 1111, 1123, 1134, 1137, 1137, 1155, 1166, 1184, 1192, 1204, 1220, 1224, 1251, 1260, 1277, 1288, 1298, 1302, 1311, 1330, 1342, 1350, 1354, 1358, 1364, 1367, 1376, 1384, 1385, 1389, 1398, 1405, 1410, 1413, 1421, 1474, 1476, 1477, 1483, 1492, 1493, 1496, 1496, 1503, 1510, 1511, 1519, 1562, 1586, 1694, 1720, 2685, 2975, 3008, 3017, 3022, 3026, 3027, 3032, 3039, 3044, 3046, 3055, 3059, 3074, 3083, 3087, 3096, 3100, 3112, 3113, 3116, 3127, 3135, 3159, 3482, 3534, 3543, 3629
Zero-point energy: 280.8 kcal/mol
Entropy at 298.15 K (vibrations below 60 cm^-1 counted as 60): 680.6 J/(mol K)
Rotational constants (GHz): 0.299, 0.172, 0.150

52
CC(=O)N[C@@H]1CS[C@@H]2CNC[C@@](S)(C(=O)N[C@H]3CNC[C@@H](C)C3)[C@@H]12
H 0.079 -2.765 2.310
H -3.630 -2.690 1.901
C 3.321 0.737 0.306
C 1.670 2.651 -0.991
H 0.985 2.859 -0.165
H -1.949 -2.387 3.760
H -3.426 0.956 2.069
H -0.680 2.389 -3.568
H 2.992 2.390 1.387
C 0.917 0.587 1.054
C 3.093 2.986 -0.557
H 3.176 4.033 -0.265
C -3.235 -1.716 2.192
H 2.396 0.972 -2.082
H -3.910 -1.308 2.951
N -0.368 0.242 0.885
C -2.761 0.487 1.338
H 0.913 1.811 -4.078
H -2.819 -1.232 0.239
H -1.317 -3.761 1.892
C 1.886 0.333 -0.122
S 1.905 -1.440 -0.577
H -0.585 1.164 -1.518
N -3.293 -0.831 1.038
C 0.318 2.134 -3.222
H 2.405 -1.857 0.594
H -2.791 1.094 0.433
H -1.752 -2.828 -3.352
H -0.227 -3.242 -2.572
C -0.940 -2.738 1.921
C -1.257 -0.486 3.101
C -0.757 -1.208 -2.421
C -0.730 -2.498 -3.189
H 3.762 2.825 -1.407
H -1.823 -0.047 3.928
O 1.328 1.115 2.085
H -0.888 -2.375 0.895
N 0.121 -0.261 -2.818
O -1.516 -1.041 -1.471
H 3.586 0.189 1.209
C 1.580 1.178 -1.374
H 3.994 0.419 -0.494
C 0.278 1.025 -2.167
N 3.517 2.152 0.555
S 1.104 3.580 -2.453
C -1.837 -1.872 2.801
H 0.739 -0.481 -3.580
H -0.211 -2.417 -4.141
C -1.351 0.501 1.933
H -0.220 -0.554 3.428
H -0.658 -0.276 0.064
H -1.133 1.499 2.316

CC(=O)N[C@@H]1CSC[C@H]1Br, C6H10BrNOS:

Vibrational wavenumbers, cm⁻¹: 33, 61, 73, 78, 90, 199, 223, 279, 302, 366, 452, 462, 541, 609, 630, 661, 682, 722, 789, 906, 911, 925, 967, 1003, 1014, 1060, 1082, 1098, 1136, 1186, 1228, 1240, 1257, 1281, 1311, 1333, 1368, 1407, 1478, 1484, 1490, 1494, 1536, 1747, 3058, 3070, 3086, 3109, 3137, 3142, 3144, 3146, 3158, 3621
Zero-point energy: 99.9 kcal/mol
Entropy at 298.15 K (vibrations below 60 cm^-1 counted as 60): 450.6 J/(mol K)
Rotational constants (GHz): 1.157, 0.546, 0.417

20
CC(=O)N[C@@H]1CSC[C@H]1Br
H 0.862 3.320 0.019
N 0.578 0.332 -0.502
C 1.341 1.255 0.145
H -0.254 -2.915 -0.661
Br -0.825 -2.533 2.155
H 0.052 0.598 -1.318
C -0.718 -0.848 1.180
H -0.425 -0.108 1.917
C -0.288 -1.878 -0.981
H -2.890 -0.891 1.085
H -2.138 0.548 0.377
C -2.045 -0.529 0.508
S -2.020 -1.328 -1.137
H 1.263 -1.368 0.466
C 0.328 -0.974 0.072
O 1.884 1.007 1.207
H 1.127 2.578 -1.569
C 1.460 2.596 -0.534
H 2.497 2.916 -0.488
H 0.210 -1.775 -1.942

CC(=O)N[C@@H]1CSC[C@@H]2CCCCO[C@@]2(C(C)(C)C)C1, C16H29NO2S:

Vibrational wavenumbers, cm⁻¹: 32, 44, 55, 61, 79, 111, 118, 156, 168, 177, 194, 206, 222, 228, 254, 274, 289, 302, 309, 329, 332, 353, 367, 368, 377, 390, 399, 422, 435, 464, 488, 490, 519, 548, 577, 609, 628, 660, 675, 728, 761, 808, 829, 835, 848, 859, 881, 900, 920, 947, 953, 960, 961, 964, 986, 1003, 1019, 1031, 1040, 1060, 1066, 1073, 1093, 1101, 1110, 1130, 1143, 1147, 1160, 1191, 1226, 1231, 1238, 1252, 1256, 1261, 1274, 1275, 1297, 1298, 1315, 1323, 1342, 1361, 1380, 1383, 1391, 1396, 1397, 1402, 1407, 1409, 1410, 1417, 1434, 1463, 1467, 1477, 1477, 1483, 1487, 1489, 1495, 1497, 1498, 1504, 1513, 1516, 1524, 1533, 1540, 1738, 3013, 3028, 3030, 3034, 3037, 3041, 3043, 3045, 3047, 3052, 3055, 3060, 3067, 3071, 3076, 3094, 3100, 3105, 3109, 3110, 3123, 3126, 3132, 3134, 3149, 3154, 3156, 3160, 3644
Zero-point energy: 274.9 kcal/mol
Entropy at 298.15 K (vibrations below 60 cm^-1 counted as 60): 620.8 J/(mol K)
Rotational constants (GHz): 0.423, 0.228, 0.211

49
CC(=O)N[C@@H]1CSC[C@@H]2CCCCO[C@@]2(C(C)(C)C)C1
H 0.184 1.675 -2.908
H 2.913 -0.157 -1.560
H -2.254 -5.671 -0.508
O 0.014 -4.517 0.743
H -1.332 0.775 -2.789
C -1.067 -1.763 1.601
C 1.422 1.831 1.626
H -0.487 0.799 3.162
H 1.190 2.174 2.637
C -0.416 -1.846 0.195
H 0.819 3.340 -0.995
C 3.365 0.908 0.247
H -1.355 1.876 2.086
H 3.510 1.897 2.141
H -1.687 -2.644 1.754
H -0.144 -0.881 -1.678
H -0.334 3.579 0.333
H -2.825 1.025 -0.698
C -0.824 1.696 -2.506
H -0.688 -6.143 -1.157
C 0.042 0.754 -0.323
H 0.636 -2.087 0.348
C 0.337 0.818 1.200
H -0.303 -1.787 2.377
H 0.784 -0.155 1.422
H 4.304 0.356 0.331
S -2.144 -0.350 1.894
O 1.295 0.907 -1.011
H 1.422 2.710 0.990
H -1.366 2.522 -2.968
H -0.778 4.023 -1.306
C 2.411 0.117 -0.631
C 2.821 1.217 1.636
H -2.783 2.719 -1.161
C -0.230 3.290 -0.712
N -0.973 -2.964 -0.555
H 2.798 0.300 2.233
C -0.706 -4.248 -0.205
H -1.650 -0.494 -0.863
H -1.583 -2.778 -1.330
C -0.579 -0.619 -0.711
H 3.586 1.841 -0.276
C -0.821 1.903 -0.981
C -1.375 -5.311 -1.041
H -2.421 2.256 0.488
C -0.862 0.907 2.143
H -1.683 -4.947 -2.019
C -2.292 1.960 -0.550
H 2.106 -0.812 -0.145

CC(=O)N[C@@H]1CSC[C@@H]2CCCCO[C@]2(C(C)(C)C)C1, C16H29NO2S:

Vibrational wavenumbers, cm⁻¹: 24, 34, 58, 61, 79, 99, 136, 146, 159, 180, 205, 220, 237, 258, 260, 273, 289, 295, 326, 334, 348, 355, 362, 369, 383, 391, 401, 416, 438, 458, 466, 481, 504, 534, 554, 628, 635, 652, 689, 760, 771, 807, 817, 843, 852, 869, 900, 917, 922, 943, 952, 958, 968, 976, 993, 999, 1004, 1036, 1039, 1052, 1058, 1070, 1088, 1104, 1122, 1137, 1145, 1154, 1172, 1193, 1205, 1228, 1240, 1252, 1259, 1262, 1270, 1275, 1290, 1310, 1314, 1333, 1335, 1344, 1381, 1385, 1391, 1395, 1397, 1399, 1407, 1409, 1413, 1420, 1434, 1458, 1460, 1477, 1478, 1486, 1491, 1495, 1496, 1500, 1505, 1508, 1511, 1522, 1526, 1538, 1540, 1742, 3024, 3026, 3026, 3029, 3034, 3035, 3036, 3040, 3043, 3051, 3055, 3065, 3068, 3074, 3084, 3094, 3098, 3103, 3106, 3109, 3110, 3123, 3132, 3133, 3135, 3138, 3158, 3176, 3643
Zero-point energy: 275.0 kcal/mol
Entropy at 298.15 K (vibrations below 60 cm^-1 counted as 60): 618.5 J/(mol K)
Rotational constants (GHz): 0.471, 0.221, 0.195

49
CC(=O)N[C@@H]1CSC[C@@H]2CCCCO[C@]2(C(C)(C)C)C1
C -0.463 1.984 -1.540
H -2.168 2.275 4.624
H -1.212 1.308 -1.951
H -0.223 2.717 -2.311
C 0.834 1.279 -1.117
H 2.560 1.826 0.097
H 1.792 3.167 -0.762
C 1.605 2.245 -0.210
H 1.781 -1.386 -2.566
O 1.937 -0.486 -0.025
C -0.028 -1.153 -1.373
C 2.168 -1.747 0.584
C -1.603 0.525 1.059
H -1.230 -2.921 -1.476
H 3.549 -2.294 -0.935
H 1.265 -2.144 1.054
H 0.468 0.780 1.506
C -2.740 2.818 3.874
C 0.601 -0.106 -0.396
C -0.143 0.068 0.953
C -2.611 -0.616 1.010
C 1.645 -3.181 -1.417
C 1.679 1.089 -2.383
H -1.120 1.018 3.082
H 0.887 -3.782 -0.908
C 2.703 -2.750 -0.416
H 2.609 0.566 -2.167
N -1.748 1.230 2.327
H 1.037 2.518 0.679
H -3.602 -0.217 1.222
C -2.743 2.134 2.529
H 1.137 0.551 -3.160
H 2.896 -1.573 1.377
H -2.370 -1.372 1.762
H -0.067 -0.872 1.504
H -1.879 1.230 0.285
O -3.562 2.398 1.666
C 0.993 -2.012 -2.156
H -0.917 2.533 -0.717
C -1.091 -2.089 -0.783
H -0.799 -2.529 0.172
H 3.084 -3.619 0.126
H -2.309 3.810 3.755
H -0.558 -0.575 -2.132
H -3.767 2.934 4.209
S -2.748 -1.391 -0.603
H 1.926 2.072 -2.784
H 2.102 -3.838 -2.160
H 0.443 -2.419 -3.009

CC(=O)N[C@@H]1CSCC[C@@H]1C(=O)OCN(CCO)[C@@H]1CO[C@H]1C=O, C15H24N2O6S:

Vibrational wavenumbers, cm⁻¹: 12, 18, 24, 54, 60, 65, 67, 72, 80, 91, 103, 108, 123, 135, 148, 177, 184, 194, 213, 221, 252, 275, 288, 309, 334, 339, 361, 372, 400, 432, 448, 467, 482, 493, 502, 510, 533, 607, 623, 643, 657, 680, 685, 701, 746, 781, 804, 832, 839, 862, 910, 942, 969, 972, 986, 993, 1017, 1018, 1032, 1036, 1044, 1047, 1054, 1060, 1062, 1080, 1090, 1094, 1103, 1120, 1129, 1140, 1159, 1175, 1184, 1206, 1214, 1235, 1241, 1250, 1251, 1289, 1292, 1293, 1312, 1315, 1319, 1328, 1339, 1342, 1350, 1352, 1365, 1379, 1401, 1406, 1408, 1415, 1421, 1427, 1457, 1463, 1475, 1479, 1490, 1495, 1497, 1510, 1520, 1521, 1542, 1738, 1769, 1803, 2944, 2965, 2993, 3006, 3039, 3041, 3049, 3051, 3052, 3055, 3062, 3070, 3086, 3088, 3101, 3114, 3118, 3121, 3134, 3138, 3156, 3159, 3613, 3804
Zero-point energy: 249.7 kcal/mol
Entropy at 298.15 K (vibrations below 60 cm^-1 counted as 60): 718.0 J/(mol K)
Rotational constants (GHz): 0.410, 0.105, 0.093

48
CC(=O)N[C@@H]1CSCC[C@@H]1C(=O)OCN(CCO)[C@@H]1CO[C@H]1C=O
C -3.962 -1.831 -1.245
H 2.743 2.976 1.324
O 4.751 2.785 1.184
H -3.715 -2.768 -0.744
O 0.101 -0.616 -0.364
S -5.345 -1.046 -0.388
H 1.556 -2.921 0.879
H -2.768 0.248 1.981
H 3.333 -1.425 0.053
C 2.704 -0.973 0.837
C -2.732 -0.935 -1.306
O 5.621 -0.109 1.993
H 3.396 1.625 2.233
H 5.396 2.101 1.389
H -4.309 -2.058 -2.251
H 1.025 1.032 -1.180
H -3.447 1.041 0.577
O 2.839 -2.325 2.455
H -1.926 -1.610 0.554
C 3.204 1.254 0.114
C -2.118 0.927 -2.787
H 4.136 0.743 -0.157
C -0.935 0.172 -0.014
N 2.141 0.282 0.404
H -5.204 -0.216 1.807
C 4.940 -1.095 2.158
H -1.944 -1.441 -1.864
O -0.872 1.365 0.123
C 3.440 -1.049 2.190
H -2.142 3.040 -2.770
H 1.745 -0.573 -1.504
C 1.291 0.075 -0.745
H -3.651 2.347 -3.386
O -0.991 0.489 -2.960
C 3.481 2.177 1.297
H -3.941 0.699 -1.867
H -2.176 2.326 -4.381
C -2.198 -0.645 0.117
H 0.926 -1.619 1.942
H 2.917 1.857 -0.747
C -4.492 -0.746 1.178
C -3.216 0.064 1.003
H 5.386 -2.098 2.264
C 1.812 -2.045 1.470
N -3.043 0.276 -2.032
C -2.569 2.239 -3.373
H 3.093 -0.287 2.892
H -4.282 -1.709 1.648